Computed bond dissociation enthalpies (gas phase, 298.15 K, machine-learned potential, ±2 kJ/mol)

O=C(O)CC(O)Cc1ccccc1:

bond: radicals formed, bond dissociation enthalpy (kJ/mol)
C-C: O=C(O)C[CH]O + [CH2]c1ccccc1 (benzyl radical), 316
C-C: [CH2]C(=O)O + O[CH]Cc1ccccc1, 357
C-H: O=C(O)CC(O)[CH]c1ccccc1 + [H] (hydrogen atom), 377
C-H: O=C(O)C[C](O)Cc1ccccc1 + [H] (hydrogen atom), 394
C-C: O=[C]O + [CH2]C(O)Cc1ccccc1, 399
C-H: O=C(O)[CH]C(O)Cc1ccccc1 + [H] (hydrogen atom), 405
C-O: O=C(O)C[CH]Cc1ccccc1 + [OH] (hydroxyl radical), 411
C-C: [CH2]C(O)CC(=O)O + [c]1ccccc1 (phenyl radical), 437
O-H: [O]C(CC(=O)O)Cc1ccccc1 + [H] (hydrogen atom), 456
C-O: O=[C]CC(O)Cc1ccccc1 + [OH] (hydroxyl radical), 462
O-H: [O]C(=O)CC(O)Cc1ccccc1 + [H] (hydrogen atom), 465
C-H: O=C(O)CC(O)Cc1[c]cccc1 + [H] (hydrogen atom), 471
C-H: O=C(O)CC(O)Cc1c[c]ccc1 + [H] (hydrogen atom), 471
C-H: O=C(O)CC(O)Cc1cc[c]cc1 + [H] (hydrogen atom), 473

CCC1CCC(N(C)C)C1=O:

C-N: CCC1CC[CH]C1=O + C[N]C, 289
C-H: CCC1CC[C](N(C)C)C1=O + [H] (hydrogen atom), 309
C-N: CCC1CCC([N]C)C1=O + [CH3] (methyl radical), 314
C-C: [CH2]C (ethyl radical) + CN(C)C1CC[CH]C1=O, 337
C-H: CC[C]1CCC(N(C)C)C1=O + [H] (hydrogen atom), 364
C-C: [CH3] (methyl radical) + [CH2]C1CCC(N(C)C)C1=O, 375
C-H: [CH2]N(C)C1CCC(CC)C1=O + [H] (hydrogen atom), 392
C-H: C[CH]C1CCC(N(C)C)C1=O + [H] (hydrogen atom), 411
C-H: CCC1[CH]CC(N(C)C)C1=O + [H] (hydrogen atom), 414
C-H: CCC1C[CH]C(N(C)C)C1=O + [H] (hydrogen atom), 414
C-H: [CH2]CC1CCC(N(C)C)C1=O + [H] (hydrogen atom), 424

COc1ccc2c(C(C)=O)c[nH]c2c1:

C-O: [CH3] (methyl radical) + CC(=O)c1c[nH]c2cc([O])ccc12, 258
C-C: COc1ccc2c([C]=O)c[nH]c2c1 + [CH3] (methyl radical), 352
N-H: COc1ccc2c(c1)[N]C=C2C(C)=O + [H] (hydrogen atom), 379
C-H: [CH2]C(=O)c1c[nH]c2cc(OC)ccc12 + [H] (hydrogen atom), 404
C-H: [CH2]Oc1ccc2c(C(C)=O)c[nH]c2c1 + [H] (hydrogen atom), 407
C-O: C[O] (methoxy radical) + CC(=O)c1c[nH]c2c[c]ccc12, 425
C-C: COc1ccc2[c]c[nH]c2c1 + C[C]=O (acetyl radical), 452
C-H: COc1[c]cc2c(C(C)=O)c[nH]c2c1 + [H] (hydrogen atom), 472
C-H: COc1c[c]c2c(C(C)=O)c[nH]c2c1 + [H] (hydrogen atom), 474
C-H: COc1[c]c2[nH]cc(C(C)=O)c2cc1 + [H] (hydrogen atom), 477
C-H: COc1ccc2c(C(C)=O)[c][nH]c2c1 + [H] (hydrogen atom), 498